Geometry, computed (gas phase, Å, at the energy minimum)

Cc1ccc(C2=CCC[C@H]2C=O)cc1, C13H14O:

Rotational constants (GHz): 1.434, 0.410, 0.333

28
Cc1ccc(C2=CCC[C@H]2C=O)cc1 C13H14O
H 1.657 0.232 1.008
C 1.307 4.236 -1.341
C 1.530 2.077 -0.059
H -1.615 -3.799 -0.262
H -1.527 -2.610 2.520
H 0.366 -1.244 2.188
H -2.934 -3.178 0.709
H -0.996 2.995 -2.095
H 0.910 5.009 -0.683
C -0.963 -2.921 1.642
C 0.807 2.879 -0.936
H 2.483 2.425 0.320
H 1.114 -3.120 -0.136
C -1.706 -1.654 -0.226
H -2.344 -1.297 -1.022
H -0.491 -3.875 1.875
C 0.066 -1.819 1.312
C 1.307 -2.429 0.708
H 1.000 4.479 -2.358
C 1.057 0.830 0.337
O 2.435 -2.215 1.081
H -1.841 0.808 -1.406
C -0.161 0.340 -0.142
C -0.414 2.392 -1.410
C -0.890 1.151 -1.023
C -1.898 -2.994 0.423
C -0.652 -0.982 0.266
H 2.393 4.283 -1.291

NNc1cc(NS(=O)(=O)[C@H]2O[C@H]2/C=N\O)ns1, C6H9N5O4S2:

Rotational constants (GHz): 0.583, 0.335, 0.269

26
NNc1cc(NS(=O)(=O)[C@H]2O[C@H]2/C=N\O)ns1 C6H9N5O4S2
O 0.643 2.185 1.096
O -3.236 -2.486 0.135
H 0.014 -0.627 2.510
H 3.158 1.552 -1.598
S 0.624 1.198 -2.816
H -2.397 -1.361 -1.956
C 1.537 0.340 -1.631
H 3.704 -0.776 -0.261
O -2.552 -0.020 2.224
H -1.658 1.780 1.524
N 3.414 0.186 -0.143
N 0.925 1.012 1.811
S -2.019 -1.755 0.206
O -0.882 -2.242 0.907
H -3.197 0.335 0.232
N -0.768 0.325 -2.589
H 1.052 -1.361 -0.342
N -1.593 -1.459 -1.349
C -2.420 -0.133 0.829
N 2.849 0.627 -1.357
C -1.489 0.714 1.595
C 0.753 -0.649 -1.090
H 1.475 2.663 1.142
H 2.722 0.227 0.601
C -0.534 -0.586 -1.675
C -0.125 0.311 1.995

NNc1cc(NS(=O)(=O)[C@H]2O[C@@H]2/C=N\O)ns1, C6H9N5O4S2:

Rotational constants (GHz): 0.495, 0.311, 0.253

26
NNc1cc(NS(=O)(=O)[C@H]2O[C@@H]2/C=N\O)ns1 C6H9N5O4S2
H 1.018 0.192 -1.194
O 3.306 0.660 2.161
H 1.525 3.044 -2.313
H 2.640 -1.342 0.733
C 1.994 1.638 0.163
S -0.755 -2.830 -0.898
S 1.996 0.609 1.614
C 0.610 -1.440 0.535
H -3.537 -0.068 1.164
O -0.958 1.022 -2.223
N 1.792 -0.923 1.092
C -1.605 -1.776 0.168
N -0.234 2.145 -2.636
H 1.996 2.689 0.435
H -1.747 1.072 -2.766
N 0.752 -2.345 -0.404
C 0.904 2.194 -2.061
H -0.934 -0.335 1.673
N -3.605 -1.070 1.280
H -3.119 -1.318 2.136
O 2.846 1.245 -0.883
C 1.424 1.189 -1.113
N -2.975 -1.680 0.177
O 0.847 0.994 2.362
C -0.702 -1.066 0.919
H -3.475 -2.499 -0.123

O=S(=O)(O)OCCBr, C2H5BrO4S:

Rotational constants (GHz): 4.093, 0.414, 0.413

13
O=S(=O)(O)OCCBr C2H5BrO4S
S -1.033 0.719 1.117
O -1.425 1.996 0.276
H 1.019 -2.213 -0.197
O -0.909 -0.382 0.009
H 1.723 -0.801 0.639
H 0.577 0.720 -0.969
Br 2.817 -1.175 -1.562
H -2.377 1.976 0.115
O 0.244 1.006 1.648
C 1.346 -1.184 -0.301
O -2.135 0.335 1.911
C 0.251 -0.312 -0.863
H -0.097 -0.684 -1.822

CC(=O)c1cccc(C(=O)NCBr)c1, C10H10BrNO2:

Rotational constants (GHz): 1.050, 0.202, 0.181

24
CC(=O)c1cccc(C(=O)NCBr)c1 C10H10BrNO2
H -1.415 1.039 -3.992
C 0.921 -0.149 0.496
H 2.843 0.777 0.558
C -0.533 0.529 -1.311
C -1.854 0.376 -1.997
C 0.374 -2.165 3.605
H -2.084 2.286 -2.947
C 1.248 -0.952 1.713
H 2.424 2.186 -1.451
O 2.390 -1.105 2.098
C 1.904 0.727 0.027
H -0.415 -2.876 3.809
C 0.447 1.410 -1.763
C 1.665 1.505 -1.095
H -0.740 -1.176 2.156
H -3.141 0.996 -3.563
Br 0.327 -0.911 5.131
H 0.270 2.020 -2.637
H 1.358 -2.613 3.638
C -0.289 -0.249 -0.178
H -1.064 -0.941 0.122
C -2.144 1.229 -3.204
N 0.180 -1.523 2.363
O -2.672 -0.418 -1.578